One bond to hydrogen stretched or pressed, computed positions (Å) and forces (eV/Å, ±0.009). Atoms in the order of the SMILES, hydrogens last

| molecule | bond | relaxed length (Å) | length (Å) | force on H, away from its neighbour (eV/Å) | energy above the relaxed shape (eV) |
| --- | --- | --- | --- | --- | --- |
| CS[SiH2]CNC(C)=O | C7–H19 | 1.088 | 1.305 | -4.007 | 0.531 |
| CC(C)CC=O | C2–H10 | 1.092 | 0.961 | 6.236 | 0.357 |

CS[SiH2]CNC(C)=O:

C1: at (0.360, 1.133, -2.370); force (0.022, 0.009, -0.002)
S2: at (-0.733, 1.899, -1.127); force (-0.005, -0.004, 0.012)
Si3: at (-1.998, 0.263, -0.705); force (0.004, 0.010, -0.014)
C4: at (-1.058, -1.195, 0.037); force (-0.007, -0.004, 0.015)
N5: at (-0.241, -0.812, 1.176); force (0.031, -0.019, -0.019)
C6: at (1.082, -0.545, 1.029); force (0.097, 0.234, -0.050)
C7: at (1.774, 0.024, 2.242); force (0.895, 3.212, -0.755)
O8: at (1.681, -0.758, -0.014); force (-0.014, -0.046, 0.000)
H9: at (1.006, 1.926, -2.737); force (-0.009, -0.014, 0.001)
H10: at (-0.223, 0.740, -3.199); force (-0.006, -0.004, -0.007)
H11: at (0.964, 0.355, -1.910); force (-0.002, 0.004, 0.003)
H12: at (-2.971, 0.772, 0.283); force (-0.002, -0.002, 0.002)
H13: at (-2.700, -0.216, -1.916); force (0.003, -0.002, 0.006)
H14: at (-0.382, -1.616, -0.707); force (0.002, 0.001, -0.002)
H15: at (-1.754, -1.985, 0.327); force (0.006, 0.001, -0.002)
H16: at (-0.694, -0.500, 2.014); force (-0.024, 0.025, 0.040)
H17: at (1.144, 0.027, 3.130); force (0.038, 0.177, -0.027)
H18: at (2.671, -0.556, 2.435); force (0.091, 0.175, -0.044)
H19: at (2.135, 1.248, 1.968); force (-1.119, -3.754, 0.844)

CC(C)CC=O:

C1: at (0.073, 0.758, 1.328); force (-0.108, -0.082, 0.075)
C2: at (0.492, -0.023, 0.088); force (-4.219, -3.062, 2.796)
C3: at (1.054, -1.385, 0.474); force (-0.066, -0.048, 0.059)
C4: at (-0.679, -0.190, -0.871); force (-0.127, -0.072, 0.064)
C5: at (-1.124, 1.068, -1.561); force (-0.021, -0.056, -0.014)
O6: at (-0.555, 2.130, -1.492); force (0.033, 0.036, 0.010)
H7: at (0.920, 0.900, 1.998); force (0.015, 0.003, 0.005)
H8: at (-0.698, 0.211, 1.877); force (0.018, 0.032, 0.004)
H9: at (-0.319, 1.738, 1.066); force (0.002, 0.013, -0.007)
H10: at (1.173, 0.479, -0.368); force (4.436, 3.245, -2.946)
H11: at (1.401, -1.936, -0.401); force (0.002, -0.004, -0.006)
H12: at (0.293, -1.988, 0.972); force (0.020, -0.015, -0.002)
H13: at (1.894, -1.277, 1.160); force (-0.003, -0.001, -0.007)
H14: at (-0.439, -0.904, -1.667); force (0.004, 0.003, -0.008)
H15: at (-1.548, -0.615, -0.356); force (0.003, 0.007, -0.035)
H16: at (-2.032, 0.966, -2.184); force (0.007, 0.003, 0.011)